Conformers (computed, isolated molecules, atoms numbered as in the SMILES, hydrogens last, ±0.1 kcal/mol):

CC(C)(C)[C@H](N)[C@@]1(O)CC[C@H]([N+](=O)[O-])[C@H]([N+](=O)[O-])N1:

conformer: shape | energy above the lowest (kcal/mol)
1: C1-C2-C5-N6 -168°; C2-C5-N6-H30 -179°; C2-C5-C7-O8 -47°; C5-C7-O8-H32 -58°; C10-C11-N12-O13 -167°; C5 on C7 equatorial; O8 on C7 axial; N12 on C11 equatorial; N16 on C15 axial | 0.00
2: C1-C2-C5-N6 51°; C2-C5-N6-H30 -73°; C2-C5-C7-O8 170°; C5-C7-O8-H32 -68°; C10-C11-N12-O13 15°; C5 on C7 equatorial; O8 on C7 axial; N12 on C11 equatorial; N16 on C15 axial | 1.55
3: C1-C2-C5-N6 -67°; C2-C5-N6-H30 -48°; C2-C5-C7-O8 -62°; C5-C7-O8-H32 -75°; C10-C11-N12-O13 -170°; C5 on C7 equatorial; O8 on C7 axial; N12 on C11 equatorial; N16 on C15 axial; hydrogen bond N19-H···N6 2.09 Å | 2.51
4: C1-C2-C5-N6 52°; C2-C5-N6-H30 40°; C2-C5-C7-O8 -70°; C5-C7-O8-H32 -65°; C10-C11-N12-O13 16°; C5 on C7 equatorial; O8 on C7 axial; N12 on C11 equatorial; N16 on C15 axial | 2.80
5: C1-C2-C5-N6 75°; C2-C5-N6-H30 -63°; C2-C5-C7-O8 74°; C5-C7-O8-H32 67°; C10-C11-N12-O13 -166°; C5 on C7 equatorial; O8 on C7 axial; N12 on C11 equatorial; N16 on C15 axial | 4.83

N#C[C@](O)(CCO)CCC(=O)O:

1: C2-C3-O4-H13 -78°; C2-C3-C5-C6 52°; C3-C5-C6-O7 59°; C5-C6-O7-H18 -168°; C2-C3-C8-C9 -64°; hydrogen bond O4-H···O7 1.90 Å | 0.00
2: C2-C3-O4-H13 81°; C2-C3-C5-C6 179°; C3-C5-C6-O7 76°; C5-C6-O7-H18 178°; C2-C3-C8-C9 -40°; hydrogen bond O4-H···O11 1.79 Å | 1.93
3: C2-C3-O4-H13 -76°; C2-C3-C5-C6 51°; C3-C5-C6-O7 58°; C5-C6-O7-H18 -166°; C2-C3-C8-C9 -67°; hydrogen bond O4-H···O7 1.91 Å | 2.49
4: C2-C3-O4-H13 -79°; C2-C3-C5-C6 54°; C3-C5-C6-O7 59°; C5-C6-O7-H18 -169°; C2-C3-C8-C9 56°; hydrogen bond O4-H···O7 1.89 Å | 2.51
5: C2-C3-O4-H13 52°; C2-C3-C5-C6 166°; C3-C5-C6-O7 -77°; C5-C6-O7-H18 54°; C2-C3-C8-C9 -83°; hydrogen bond O4-H···O11 1.91 Å; hydrogen bond O7-H···O4 2.02 Å | 3.12

COc1ccc([C@H](O)/C=C/C=O)cc1:

1: C1-O2-C3-C4 0°; C5-C6-C7-O8 -123°; C6-C7-O8-H21 47°; C6-C7-C9-C10 119°; C9-C10-C11-O12 180° | 0.00
2: C1-O2-C3-C4 -1°; C5-C6-C7-O8 56°; C6-C7-O8-H21 47°; C6-C7-C9-C10 119°; C9-C10-C11-O12 180° | 0.09
3: C1-O2-C3-C4 180°; C5-C6-C7-O8 48°; C6-C7-O8-H21 53°; C6-C7-C9-C10 -15°; C9-C10-C11-O12 179° | 0.71
4: C1-O2-C3-C4 0°; C5-C6-C7-O8 -139°; C6-C7-O8-H21 49°; C6-C7-C9-C10 -111°; C9-C10-C11-O12 -180° | 0.87